## Computed geometry (isolated molecules, Å, at the energy minimum)

52
C15H28N4O4S
H -2.401 0.501 -2.723
C 2.889 2.871 0.540
C -3.827 0.755 -0.276
N -3.220 -0.598 2.113
C -1.467 -0.079 -0.830
O 0.950 0.309 -2.540
H -0.394 0.840 -4.029
C 2.412 0.803 1.549
H 0.997 0.627 3.150
C 3.899 -0.723 -1.230
H -0.943 -1.028 -0.982
N -2.274 -2.362 1.142
H 3.967 0.358 -1.248
H 2.562 -1.209 2.215
H 2.113 3.394 1.106
H -3.074 -1.496 3.954
C 0.993 0.930 2.101
H 0.628 1.957 2.059
C 1.142 -1.016 0.591
O 2.556 1.515 0.325
O 3.862 -2.707 0.431
H 2.987 3.338 -0.436
H -3.462 1.490 0.437
H -0.485 -0.799 -3.386
H 1.199 -0.814 -0.477
H 1.109 1.197 -2.212
C 2.479 -0.688 1.257
N -2.888 -1.555 2.968
H -3.924 1.232 -1.250
C -2.908 -0.461 -0.374
S 3.952 -1.273 0.445
H -0.528 -0.594 1.913
C -1.473 0.669 -2.175
H -2.871 -2.361 -1.428
N -2.329 -2.616 2.422
H 2.989 -1.066 -1.713
C -0.685 0.738 0.217
H -1.424 1.747 -1.994
O 5.067 -0.636 1.089
C 0.134 -0.039 1.251
C -2.816 -1.129 0.965
H 4.772 -1.185 -1.689
H -3.647 -1.051 -2.334
H -4.488 -1.809 -0.988
C -0.351 0.247 -3.111
H 0.869 -2.060 0.726
H 0.023 1.381 -0.308
C -3.511 -1.484 -1.345
H -1.369 1.412 0.742
H 3.190 1.120 2.246
H 3.837 2.955 1.076
H -4.820 0.448 0.050

Structure: CO[C@H]1C[C@@H](C[C@H](CCO)C(C)(C)c2nn[nH]n2)C[C@H]1S(C)(=O)=O

20
C9H9FO
C -2.365 -1.720 -1.507
H -0.815 1.293 -1.361
C -1.021 0.269 -1.096
F -2.689 0.255 -2.729
H 0.176 2.124 0.515
C -0.645 -1.742 0.194
H -1.895 -3.406 -0.271
H 1.329 1.563 -0.702
H -0.089 -2.248 0.970
C -2.024 -0.412 -1.770
C -0.325 -0.415 -0.103
H 3.579 1.472 2.726
C 2.762 1.098 2.128
C 1.036 1.466 0.349
C -1.654 -2.380 -0.504
H 2.444 0.078 2.280
O 0.681 0.127 0.629
H -3.154 -2.199 -2.065
H 2.500 2.899 1.088
C 2.169 1.877 1.229

Structure: C=CCOc1cccc(F)c1

30
C10H14N2O2S2
H -3.411 -2.116 -2.071
C -2.599 -1.102 0.965
H 0.758 0.439 2.424
H 4.020 0.120 0.029
H -1.638 1.337 2.343
H 0.072 -1.187 2.549
O 0.358 2.467 -1.950
N -1.739 -1.256 -1.075
H 2.765 -0.846 -0.889
O 0.653 0.009 -2.150
H 3.107 0.531 -2.908
C 2.474 1.349 -0.955
H -4.566 -1.995 0.376
H -1.213 0.547 3.861
H 2.671 2.213 -0.339
C -3.574 -1.682 0.106
C 3.278 0.093 -0.753
C -1.473 -0.852 0.210
H -0.782 1.686 0.045
C 3.488 0.925 -1.979
H 0.651 -0.864 0.278
H 4.376 1.533 -2.051
C -3.006 -1.754 -1.144
H -1.103 -1.104 -1.842
C -0.098 -0.182 2.160
N 0.040 1.093 0.053
S 0.792 1.226 -1.394
C -0.179 -0.253 0.635
C -1.362 0.382 2.796
S -2.759 -0.757 2.671

Structure: O=S(=O)(N[C@H]1CCSc2cc[nH]c21)C1CC1

34
C10H19BrO2S2
H 3.023 -2.535 -3.066
S -1.707 0.347 1.575
H -0.042 -3.340 1.589
C -0.350 2.265 0.315
H 1.731 -3.257 1.707
H 1.079 1.298 -1.788
H -1.365 1.118 -2.082
H -2.887 2.452 1.708
H 0.965 -3.867 0.222
H 2.189 -2.555 -1.498
C -0.760 2.833 1.654
S 1.553 -0.702 -2.928
C -1.970 2.074 2.160
H -0.074 -2.202 -1.231
C 2.681 -1.925 -2.233
Br -1.131 4.740 1.554
O 0.905 -1.821 0.550
C 1.140 0.262 -1.452
H -1.288 -0.581 -2.524
H -1.120 -1.830 0.151
C -0.176 -0.111 -0.742
C -0.168 -1.578 -0.334
C -1.358 0.105 -1.680
C 0.883 -3.142 1.039
H 0.032 2.732 2.393
H 0.636 0.534 1.126
H -2.302 -0.065 -1.165
C -0.250 0.757 0.532
H -1.112 2.502 -0.427
H 1.980 0.183 -0.761
H 3.538 -1.434 -1.776
H -2.861 1.864 3.868
O -2.014 2.187 3.555
H 0.597 2.693 -0.012

Structure: COC[C@](C)(CSC)[C@H]1C[C@@H](Br)[C@H](O)S1

34
C10H19BrO2S2
O -0.477 -0.143 1.960
H 0.098 0.392 3.879
H 2.026 2.084 -0.282
H 1.048 1.250 1.842
H 0.618 -1.946 -3.733
C -0.008 -2.716 -1.808
H -2.273 3.111 1.964
H -1.423 -2.227 -4.640
H -1.147 -0.870 3.723
C -0.223 -0.483 3.304
H -1.631 1.480 0.170
C -1.207 3.153 2.175
C 0.645 -1.780 -0.819
H -1.161 -0.761 -0.289
H 1.656 -1.543 -1.155
C 0.379 0.709 -0.126
S -0.270 3.373 0.650
H -1.001 4.024 2.794
H 0.702 -2.236 0.168
C 0.683 0.354 1.325
C -0.270 -1.970 -3.101
O -1.337 -2.597 -3.759
H -0.962 -3.086 -1.439
H -0.811 2.099 -1.260
S -0.643 -0.243 -2.576
H 2.470 0.423 -0.668
H 1.481 -0.399 1.364
C -0.672 1.831 -0.211
C 1.683 1.171 -0.769
Br 1.069 -4.304 -2.127
H 0.556 -1.248 3.376
H -0.904 2.253 2.703
C -0.231 -0.531 -0.808
H 1.539 1.375 -1.829

Structure: COC[C@](C)(CSC)[C@@H]1C[C@H](Br)[C@@H](O)S1

26
C10H13NOS
H -1.186 0.991 0.380
C 0.169 -0.044 2.328
H 0.540 -2.325 -0.148
S -2.012 -1.008 -0.648
H 0.677 2.769 -3.362
H 1.825 -3.458 1.627
C -0.708 0.098 -0.019
H 0.816 -0.094 -1.473
O -0.640 2.677 -1.105
C 0.047 -0.623 1.068
H -0.300 0.912 2.523
H 2.044 -2.415 3.860
C 1.157 2.165 -2.597
H 1.950 2.760 -2.148
C 0.649 -1.857 0.822
N 0.174 0.562 -1.065
C 1.368 -2.499 1.824
H -3.135 1.017 -1.321
H -2.097 0.382 -2.617
C -2.788 0.116 -1.821
H -3.635 -0.416 -2.247
C 1.489 -1.914 3.081
H 0.974 -0.229 4.307
H 1.595 1.278 -3.050
C 0.140 1.843 -1.531
C 0.887 -0.687 3.332

Structure: CS[C@H](NC(C)=O)c1ccccc1